**Computed geometry of COc1c(/C=N\[C@H]2C[C@H](NN)NO2)cccc1CO/C=N\O, C13H19N5O4 (gas phase, Å, at the energy minimum)**

41
COc1c(/C=N\[C@H]2C[C@H](NN)NO2)cccc1CO/C=N\O C13H19N5O4
C 0.156 -0.032 -2.819
O 0.251 -0.503 -1.479
C -0.821 -1.259 -1.078
C -2.074 -0.680 -0.875
C -2.312 0.786 -0.963
N -1.702 1.715 -0.340
C -0.640 1.394 0.595
C 0.689 1.971 0.114
C 0.911 3.189 1.033
N 1.975 3.063 2.025
N 1.737 1.908 2.894
N -0.370 3.403 1.701
O -0.927 2.083 1.813
C -3.144 -1.508 -0.523
C -2.951 -2.865 -0.309
C -1.675 -3.406 -0.434
C -0.601 -2.615 -0.823
C 0.797 -3.162 -0.862
O 1.515 -2.693 0.282
C 2.404 -1.703 0.047
N 2.631 -0.732 0.835
O 1.793 -0.746 1.946
H 0.064 -0.870 -3.513
H 1.076 0.510 -3.017
H -0.694 0.640 -2.946
H -3.144 1.093 -1.594
H -0.585 0.340 0.867
H 0.604 2.288 -0.924
H 1.491 1.243 0.196
H 1.153 4.086 0.464
H 2.810 2.812 1.503
H 0.755 1.971 3.152
H 2.241 2.133 3.745
H -0.987 3.877 1.044
H -4.123 -1.069 -0.384
H -3.781 -3.491 -0.020
H -1.508 -4.455 -0.225
H 1.318 -2.871 -1.776
H 0.772 -4.248 -0.798
H 2.984 -1.753 -0.866
H 1.911 0.158 2.314

Rotational constants (GHz): 0.419, 0.246, 0.192